## Acidities of CSCNC(=O)NC[N+](=O)[O-], computed (isolated molecules, 298.15 K, machine-learned potential, ±0.02 eV)

ion formed                   atom  deprotonation enthalpy (eV)
CSCNC(=O)[N-]C[N+](=O)[O-]   N     14.675
CSC[N-]C(=O)NC[N+](=O)[O-]   N     14.839
CSCNC(=O)N[CH-][N+](=O)[O-]  C     14.848